# Electron affinities of radicals, calculated (isolated molecules, 298.15 K, from a machine-learned potential, ±2 kJ/mol)

radical: anion; electron affinity (kJ/mol)
[CH2]S(=O)(=O)C=C=CC(=C)C: C=C(C)C=C=CS([CH2-])(=O)=O; 242.3